Enthalpies of isomers (calculated, gas phase, 298.15 K)

C6H6F2O4 (±0.02 eV):

{"isomer": "O=CCC(=O)OC(=O)CC(F)F", "enthalpy_above_the_lowest_of_these_ev": 0.191}
{"isomer": "O=C(O)C(=O)CCC(=O)C(F)F", "enthalpy_above_the_lowest_of_these_ev": 0.206}
{"isomer": "O=C(O)CC(=O)C(=O)CC(F)F", "enthalpy_above_the_lowest_of_these_ev": 0.000}
{"isomer": "COC(=O)C(=O)CC(=O)C(F)F", "enthalpy_above_the_lowest_of_these_ev": 0.873}
{"isomer": "CC(=O)OC(=O)CC(=O)C(F)F", "enthalpy_above_the_lowest_of_these_ev": 0.157}

C12H15N (±0.01 eV):

{"isomer": "c1cc2c(cn1)CC[C@H]1CCC[C@H]21", "enthalpy_above_the_lowest_of_these_ev": 0.078}
{"isomer": "c1cc2c(cn1)CC[C@H]1CCC[C@@H]21", "enthalpy_above_the_lowest_of_these_ev": 0.000}

C7H9NO2 (±0.009 eV):

{"isomer": "C#CC/C=C\\[C@H](O)C(N)=O", "enthalpy_above_the_lowest_of_these_ev": 0.011}
{"isomer": "C#CC/C=C/[C@H](O)C(N)=O", "enthalpy_above_the_lowest_of_these_ev": 0.000}

C18H28N2O4 (±0.015 eV):

{"isomer": "CCO[C@H]1CCC[C@H]1O[C@@H](Cc1cccnn1)[C@H]1CCCO[C@H]1O", "enthalpy_above_the_lowest_of_these_ev": 0.000}
{"isomer": "CCO[C@H]1CCC[C@H]1O[C@H](Cc1cccnn1)[C@H]1CCCO[C@H]1O", "enthalpy_above_the_lowest_of_these_ev": 0.019}
{"isomer": "CCO[C@H]1CCC[C@H]1O[C@@H](Cc1cccnn1)[C@H]1CCCO[C@@H]1O", "enthalpy_above_the_lowest_of_these_ev": 0.030}
{"isomer": "CCO[C@H]1CCC[C@H]1O[C@H](Cc1cccnn1)[C@@H]1CCCO[C@@H]1O", "enthalpy_above_the_lowest_of_these_ev": 0.012}

C11H8N2O3 (±0.011 eV):

{"isomer": "N#Cc1ccc(CC(=O)O/N=C\\C=O)cc1", "enthalpy_above_the_lowest_of_these_ev": 0.129}
{"isomer": "N#Cc1ccc(CC(=O)O/N=C/C=O)cc1", "enthalpy_above_the_lowest_of_these_ev": 0.000}

C5H11NO3Si (±0.02 eV):

{"isomer": "CN(C[SiH3])C(=O)CC(=O)O", "enthalpy_above_the_lowest_of_these_ev": 1.733}
{"isomer": "C[Si](C)(C)C(=O)C[N+](=O)[O-]", "enthalpy_above_the_lowest_of_these_ev": 4.159}
{"isomer": "CC(=O)NC[SiH2]OC(C)=O", "enthalpy_above_the_lowest_of_these_ev": 0.000}
{"isomer": "CC(=O)OCNC(=O)C[SiH3]", "enthalpy_above_the_lowest_of_these_ev": 1.449}
{"isomer": "CC(=O)CN[C@H]([SiH3])C(=O)O", "enthalpy_above_the_lowest_of_these_ev": 2.171}
{"isomer": "COC(=O)[SiH2]CNC(C)=O", "enthalpy_above_the_lowest_of_these_ev": 1.774}

C7H13BrO (±0.008 eV):

{"isomer": "OC[C@H]1CCC[C@@H](Br)C1", "enthalpy_above_the_lowest_of_these_ev": 0.000}
{"isomer": "OC[C@H]1CCC[C@H](Br)C1", "enthalpy_above_the_lowest_of_these_ev": 0.008}

C18H33F2N (±0.013 eV):

{"isomer": "CC(C)[C@H]1CCN(CC[C@@H]2C[C@H](C)C2)CCC[C@@H]1C(F)F", "enthalpy_above_the_lowest_of_these_ev": 0.101}
{"isomer": "CC(C)[C@H]1CCN(CC[C@@H]2C[C@@H](C)C2)CCC[C@H]1C(F)F", "enthalpy_above_the_lowest_of_these_ev": 0.052}
{"isomer": "CC(C)[C@H]1CCN(CC[C@@H]2C[C@@H](C)C2)CCC[C@@H]1C(F)F", "enthalpy_above_the_lowest_of_these_ev": 0.000}
{"isomer": "CC(C)[C@H]1CCN(CC[C@@H]2C[C@H](C)C2)CCC[C@H]1C(F)F", "enthalpy_above_the_lowest_of_these_ev": 0.016}